Bond dissociation enthalpy by substituent, calculated (isolated molecules, 298.15 K, machine-learned potential, ±2 kJ/mol):

substituent: molecule, product, bond dissociation enthalpy (kJ/mol)
methoxy: COCOc1cccc(N)c1, COCOc1[c]ccc(N)c1 + [H], 478
methylthio: CSCOc1cccc(N)c1, CSCOc1[c]ccc(N)c1 + [H], 473
carboxy: Nc1cccc(OCC(=O)O)c1, Nc1cc[c]c(OCC(=O)O)c1 + [H], 475
ethyl: CCCOc1cccc(N)c1, CCCOc1[c]ccc(N)c1 + [H], 475
H: COc1cccc(N)c1, COc1[c]ccc(N)c1 + [H], 475
tert-butyl: CC(C)(C)COc1cccc(N)c1, CC(C)(C)COc1[c]ccc(N)c1 + [H], 475
benzyl: Nc1cccc(OCCc2ccccc2)c1, Nc1cc[c]c(OCCc2ccccc2)c1 + [H], 475
methoxycarbonyl: COC(=O)COc1cccc(N)c1, COC(=O)COc1[c]ccc(N)c1 + [H], 476
ethynyl: C#CCOc1cccc(N)c1, C#CCOc1[c]ccc(N)c1 + [H], 475
methylsulfonyl: CS(=O)(=O)COc1cccc(N)c1, CS(=O)(=O)COc1[c]ccc(N)c1 + [H], 481
mercapto: Nc1cccc(OCS)c1, Nc1cc[c]c(OCS)c1 + [H], 471
formyl: Nc1cccc(OCC=O)c1, Nc1cc[c]c(OCC=O)c1 + [H], 475
cyclopropyl: Nc1cccc(OCC2CC2)c1, Nc1cc[c]c(OCC2CC2)c1 + [H], 475
phenyl: Nc1cccc(OCc2ccccc2)c1, Nc1cc[c]c(OCc2ccccc2)c1 + [H], 475
acetamido: CC(=O)NCOc1cccc(N)c1, CC(=O)NCOc1[c]ccc(N)c1 + [H], 483
chloro: Nc1cccc(OCCl)c1, Nc1cc[c]c(OCCl)c1 + [H], 476
bromo: Nc1cccc(OCBr)c1, Nc1cc[c]c(OCBr)c1 + [H], 476
fluoro: Nc1cccc(OCF)c1, Nc1cc[c]c(OCF)c1 + [H], 479
methyl: CCOc1cccc(N)c1, CCOc1[c]ccc(N)c1 + [H], 475
acetoxy: CC(=O)OCOc1cccc(N)c1, CC(=O)OCOc1[c]ccc(N)c1 + [H], 477

carboxy: NCc1cccnc1C(=O)O, NCc1[c]ccnc1C(=O)O + [H], 471
formyl: NCc1cccnc1C=O, NCc1[c]ccnc1C=O + [H], 470
chloro: NCc1cccnc1Cl, NCc1[c]ccnc1Cl + [H], 470
mercapto: NCc1cccnc1S, NCc1[c]ccnc1S + [H], 469
vinyl: C=Cc1ncccc1CN, C=Cc1ncc[c]c1CN + [H], 468
hydroxymethyl: NCc1cccnc1CO, NCc1[c]ccnc1CO + [H], 469
acetoxy: CC(=O)Oc1ncccc1CN, CC(=O)Oc1ncc[c]c1CN + [H], 470
methoxy: COc1ncccc1CN, COc1ncc[c]c1CN + [H], 470
amino: NCc1cccnc1N, NCc1[c]ccnc1N + [H], 468
methylsulfonyl: CS(=O)(=O)c1ncccc1CN, CS(=O)(=O)c1ncc[c]c1CN + [H], 470
nitro: NCc1cccnc1[N+](=O)[O-], NCc1[c]ccnc1[N+](=O)[O-] + [H], 472
bromo: NCc1cccnc1Br, NCc1[c]ccnc1Br + [H], 469
methylthio: CSc1ncccc1CN, CSc1ncc[c]c1CN + [H], 468
methyl: Cc1ncccc1CN, Cc1ncc[c]c1CN + [H], 469
aminomethyl: NCc1cccnc1CN, NCc1[c]ccnc1CN + [H], 468
dimethylamino: CN(C)c1ncccc1CN, CN(C)c1ncc[c]c1CN + [H], 468
cyclopropyl: NCc1cccnc1C1CC1, NCc1[c]ccnc1C1CC1 + [H], 467
methoxycarbonyl: COC(=O)c1ncccc1CN, COC(=O)c1ncc[c]c1CN + [H], 469
isopropyl: CC(C)c1ncccc1CN, CC(C)c1ncc[c]c1CN + [H], 467
H: NCc1cccnc1 (3-aminomethylpyridine), NCc1[c]ccnc1 + [H], 469

ethyl: CCC1CC(=O)N(C(=O)O)C1, CC[C]1CC(=O)N(C(=O)O)C1 + [H], 405
acetyl: CC(=O)C1CC(=O)N(C(=O)O)C1, CC(=O)[C]1CC(=O)N(C(=O)O)C1 + [H], 373
dimethylamino: CN(C)C1CC(=O)N(C(=O)O)C1, CN(C)[C]1CC(=O)N(C(=O)O)C1 + [H], 380
formyl: O=CC1CC(=O)N(C(=O)O)C1, O=C[C]1CC(=O)N(C(=O)O)C1 + [H], 368
carbamoyl: NC(=O)C1CC(=O)N(C(=O)O)C1, NC(=O)[C]1CC(=O)N(C(=O)O)C1 + [H], 386
nitro: O=C(O)N1CC([N+](=O)[O-])CC1=O, O=C(O)N1C[C]([N+](=O)[O-])CC1=O + [H], 397
methyl: CC1CC(=O)N(C(=O)O)C1, C[C]1CC(=O)N(C(=O)O)C1 + [H], 403
hydroxymethyl: O=C(O)N1CC(CO)CC1=O, O=C(O)N1C[C](CO)CC1=O + [H], 410
hydroxy: O=C(O)N1CC(O)CC1=O, O=C(O)N1C[C](O)CC1=O + [H], 401
methylthio: CSC1CC(=O)N(C(=O)O)C1, CS[C]1CC(=O)N(C(=O)O)C1 + [H], 382
trifluoromethyl: O=C(O)N1CC(C(F)(F)F)CC1=O, O=C(O)N1C[C](C(F)(F)F)CC1=O + [H], 416
H: O=C(O)N1CCCC1=O, O=C(O)N1C[CH]CC1=O + [H], 411
ethynyl: C#CC1CC(=O)N(C(=O)O)C1, C#C[C]1CC(=O)N(C(=O)O)C1 + [H], 362
cyclopropyl: O=C(O)N1CC(C2CC2)CC1=O, O=C(O)N1C[C](C2CC2)CC1=O + [H], 397
methylsulfonyl: CS(=O)(=O)C1CC(=O)N(C(=O)O)C1, CS(=O)(=O)[C]1CC(=O)N(C(=O)O)C1 + [H], 411
aminomethyl: NCC1CC(=O)N(C(=O)O)C1, NC[C]1CC(=O)N(C(=O)O)C1 + [H], 406
tert-butyl: CC(C)(C)C1CC(=O)N(C(=O)O)C1, CC(C)(C)[C]1CC(=O)N(C(=O)O)C1 + [H], 401
benzyl: O=C(O)N1CC(Cc2ccccc2)CC1=O, O=C(O)N1C[C](Cc2ccccc2)CC1=O + [H], 406
amino: NC1CC(=O)N(C(=O)O)C1, N[C]1CC(=O)N(C(=O)O)C1 + [H], 383
methoxycarbonyl: COC(=O)C1CC(=O)N(C(=O)O)C1, COC(=O)[C]1CC(=O)N(C(=O)O)C1 + [H], 381